Calculated geometry and vibrations of CP(C)N1[C@H](NO)C[C@H]2CCCC[C@@]21C=O, C11H21N2O2P (isolated molecules, Å, at the energy minimum):

37
CP(C)N1[C@H](NO)C[C@H]2CCCC[C@@]21C=O
C -2.090 -2.340 -1.675
P -1.062 -0.852 -1.973
C -2.407 0.320 -2.410
N -0.613 -0.375 -0.395
C -1.377 -0.601 0.835
N -2.658 0.089 0.756
O -2.441 1.499 0.907
C -0.439 -0.169 1.986
C 0.669 0.597 1.280
C 2.013 0.820 1.948
C 2.903 1.606 0.980
C 2.994 0.941 -0.396
C 1.619 0.681 -1.023
C 0.797 -0.140 -0.046
C 1.394 -1.542 0.045
O 1.670 -2.155 1.049
H -2.919 -2.143 -0.996
H -1.473 -3.146 -1.278
H -2.495 -2.667 -2.633
H -3.223 0.294 -1.689
H -1.992 1.326 -2.474
H -2.785 0.053 -3.397
H -1.660 -1.655 0.945
H -3.187 -0.154 1.588
H -2.645 1.836 0.031
H -0.978 0.449 2.702
H -0.041 -1.045 2.493
H 0.259 1.576 1.013
H 2.472 -0.136 2.202
H 1.885 1.380 2.876
H 2.488 2.611 0.859
H 3.904 1.725 1.396
H 3.590 1.558 -1.069
H 3.527 -0.010 -0.297
H 1.723 0.168 -1.980
H 1.093 1.621 -1.209
H 1.483 -2.022 -0.951

Frequencies (harmonic, cm-1): 42, 52, 85, 100, 109, 150, 170, 192, 195, 214, 225, 244, 249, 264, 284, 295, 308, 324, 359, 372, 390, 428, 433, 470, 540, 568, 610, 686, 710, 715, 748, 802, 827, 836, 843, 856, 866, 882, 906, 931, 939, 958, 967, 968, 1012, 1019, 1039, 1082, 1090, 1095, 1124, 1137, 1150, 1174, 1185, 1213, 1233, 1264, 1284, 1298, 1301, 1318, 1329, 1330, 1354, 1362, 1365, 1370, 1376, 1386, 1400, 1410, 1425, 1459, 1472, 1478, 1488, 1492, 1494, 1494, 1500, 1500, 1510, 1767, 2886, 3002, 3017, 3022, 3023, 3024, 3028, 3032, 3046, 3076, 3078, 3081, 3086, 3101, 3112, 3118, 3122, 3128, 3131, 3485, 3820
Zero-point energy: 200.6 kcal/mol
Entropy at 298.15 K (vibrations below 60 cm^-1 counted as 60): 543.8 J/(mol K)
Rotational constants (GHz): 0.714, 0.397, 0.355